Computed bonds broken and formed (isolated molecules, 298.15 K, bond dissociation enthalpies in kcal/mol, machine-learned potential, ±0.6 kcal/mol)

CCc1cccc2cc(C=O)[nH]c12 + O (water) → CC(O)c1cccc2cc(C=O)[nH]c12 + [H][H] (hydrogen)
Broken: C-H in CCc1cccc2cc(C=O)[nH]c12 86.6, O-H in O (water) 118.6
Formed: C-O in CC(O)c1cccc2cc(C=O)[nH]c12 84.2, H-H in [H][H] (hydrogen) 104.1
ΔH = 205.2 - 188.3 = 16.9 kcal/mol